Computed enthalpies of isomers (gas phase, 298.15 K, machine-learned potential, ±0.7 kcal/mol)

**C14H15NO**

isomer,enthalpy above the lowest of these (kcal/mol)
CC(=O)c1ccc2ccc(C(C)C)nc2c1,0.0
CC(=O)c1ccc2ccc(C(C)C)cc2n1,0.7
N#C[C@@H]1CCC(=O)[C@@H](Cc2ccccc2)C1,11.2
CC(=O)[C@@H]1CC[C@H](c2ccc(C#N)cc2)C1,12.6
OCCNc1cccc(-c2ccccc2)c1,15.7
NCCOc1cccc(-c2ccccc2)c1,19.8
NC[C@@H](Oc1ccccc1)c1ccccc1,20.4
CC(C)CC(=O)/C=C/c1ccc(C#N)cc1,24.4
CC#C[C@@H]1CC[C@H](c2ccc(N)cc2)C1=O,45.8
C=C[C@@H](O)C[C@@H](C=C)c1ccc(C#N)cc1,45.8
C=CO[C@@H](/C=C/CC)c1ccc(C#N)cc1,51.1
C=C[C@@H](CC#N)O/C=C\Cc1ccccc1,53.7

**C10H8N2O5S**

isomer,enthalpy above the lowest of these (kcal/mol)
CS(=O)(=O)c1cc(-c2ccc([N+](=O)[O-])cc2)on1,0.0
CS(=O)(=O)c1cc(-c2ccc([N+](=O)[O-])cc2)no1,2.3